# Reaction enthalpies from bond strengths, computed (gas phase, 298.15 K, bond dissociation enthalpies in kJ/mol, machine-learned potential, ±2 kJ/mol)

N=C(CO)CCCl + methane, C → chloromethane, CCl + CCC(=N)CO; broken Cl-C in N=C(CO)CCCl 350.9, C-H in methane, C 438.0; formed Cl-C in chloromethane, CCl 349.7, C-H in CCC(=N)CO 429.8; ΔH 788.9 - 779.5 = 9.4 kJ/mol

N=C(COC(F)(F)F)c1ccco1 + ammonia, N → 2-aminofuran, Nc1ccco1 + N=CCOC(F)(F)F; broken C-C in N=C(COC(F)(F)F)c1ccco1 478.3, N-H in ammonia, N 448.6; formed C-N in 2-aminofuran, Nc1ccco1 464.3, C-H in N=CCOC(F)(F)F 408.3; ΔH 926.9 - 872.6 = 54.3 kJ/mol